Proton affinities of COc1cc[nH]n1 (calculated, gas phase, 298.15 K, ±0.4 kcal/mol)

ion formed,atom,proton affinity (kcal/mol)
COc1cc[nH][nH+]1,N,217.5
C[OH+]c1cc[nH]n1,O,185.4